Relaxed molecules: calculated positions (Å); atoms in the order of the SMILES, hydrogens last

# CP(C)c1cccc([Si](C)(C)C)c1

atom  x (Å)   y (Å)   z (Å)
C1    1.691   1.454   2.993
P2    1.334   -0.339  3.203
C3    -0.431  -0.221  3.705
C4    1.147   -0.845  1.451
C5    1.877   -1.946  1.001
C6    1.776   -2.372  -0.319
C7    0.943   -1.697  -1.205
C8    0.197   -0.586  -0.792
Si9   -0.933  0.354   -1.957
C10   -0.867  -0.427  -3.652
C11   -0.370  2.132   -2.051
C12   -2.677  0.292   -1.288
C13   0.317   -0.182  0.542
H14   2.673   1.577   2.539
H15   0.948   1.957   2.374
H16   1.707   1.926   3.976
H17   -1.019  0.407   3.034
H18   -0.865  -1.218  3.729
H19   -0.483  0.197   4.711
H20   2.525   -2.469  1.694
H21   2.345   -3.227  -0.656
H22   0.876   -2.041  -2.229
H23   0.142   -0.399  -4.066
H24   -1.522  0.110   -4.340
H25   -1.194  -1.468  -3.628
H26   -1.021  2.712   -2.710
H27   0.648   2.202   -2.435
H28   -0.388  2.604   -1.067
H29   -3.364  0.843   -1.931
H30   -2.729  0.730   -0.290
H31   -3.031  -0.737  -1.216
H32   -0.253  0.677   0.884

Bonds of each atom but hydrogen, with their lengths:
C1: P2 1.840, H14 1.089, H15 1.090, H16 1.091
P2: C1 1.840, C3 1.839, C4 1.833
C3: P2 1.839, H17 1.091, H18 1.088, H19 1.091
C4: P2 1.833, C5 1.396, C13 1.398
C5: C4 1.396, C6 1.391, H20 1.083
C6: C5 1.391, C7 1.391, H21 1.081
C7: C6 1.391, C8 1.401, H22 1.082
C8: C7 1.401, Si9 1.876, C13 1.399
Si9: C8 1.876, C10 1.867, C11 1.867, C12 1.869
C10: Si9 1.867, H23 1.091, H24 1.091, H25 1.091
C11: Si9 1.867, H26 1.093, H27 1.090, H28 1.091
C12: Si9 1.869, H29 1.090, H30 1.091, H31 1.091
C13: C4 1.398, C8 1.399, H32 1.086

Angles: C1–P2–C3 99°, C1–P2–C4 100°, C3–P2–C4 100°, P2–C4–C5 118°, P2–C4–C13 123°, C5–C4–C13 118°, C4–C5–C6 121°, C5–C6–C7 120°, C6–C7–C8 121°, C7–C8–Si9 122°, C7–C8–C13 118°, Si9–C8–C13 120°, C8–Si9–C10 109°, C8–Si9–C11 109°, C8–Si9–C12 109°, C10–Si9–C11 110°, C10–Si9–C12 110°, C11–Si9–C12 109°, C4–C13–C8 122°

# O=C1NC(=O)[C@H](OC(F)(F)F)[C@@H]1S

atom  x (Å)   y (Å)   z (Å)
O1    -0.645  -2.837  -1.335
C2    -0.123  -1.881  -0.830
N3    1.220   -1.768  -0.511
C4    1.579   -0.550  0.038
O5    2.638   -0.262  0.516
C6    0.366   0.363   -0.151
O7    0.241   1.209   0.976
C8    -0.226  2.444   0.707
F9    0.620   3.146   -0.047
F10   -1.388  2.408   0.046
F11   -0.402  3.073   1.847
C12   -0.804  -0.596  -0.384
S13   -1.653  -0.931  1.191
H14   1.860   -2.541  -0.584
H15   0.550   0.954   -1.050
H16   -1.511  -0.248  -1.130
H17   -2.320  -1.984  0.701

Bonds of each atom but hydrogen, with their lengths:
O1: C2 1.201
C2: O1 1.201, N3 1.385, C12 1.521
N3: C2 1.385, C4 1.383, H14 1.006
C4: N3 1.383, O5 1.197, C6 1.530
O5: C4 1.197
C6: C4 1.530, O7 1.415, C12 1.531, H15 1.091
O7: C6 1.415, C8 1.347
C8: O7 1.347, F9 1.333, F10 1.337, F11 1.314
F9: C8 1.333
F10: C8 1.337
F11: C8 1.314
C12: C2 1.521, C6 1.531, S13 1.820, H16 1.085
S13: C12 1.820, H17 1.339

Angles: O1–C2–N3 126°, O1–C2–C12 127°, N3–C2–C12 107°, C2–N3–C4 115°, N3–C4–O5 127°, N3–C4–C6 106°, O5–C4–C6 127°, C4–C6–O7 109°, C4–C6–C12 105°, O7–C6–C12 115°, C6–O7–C8 115°, O7–C8–F9 112°, O7–C8–F10 112°, O7–C8–F11 108°, F9–C8–F10 107°, F9–C8–F11 109°, F10–C8–F11 109°, C2–C12–C6 103°, C2–C12–S13 108°, C6–C12–S13 110°

# O[C@H](C1CC1)[C@@H](O)CC1CC1

atom  x (Å)   y (Å)   z (Å)
O1    1.521   -1.645  0.017
C2    0.116   -1.742  -0.140
C3    -0.220  -1.697  -1.606
C4    0.656   -2.409  -2.594
C5    0.618   -0.905  -2.568
C6    -0.581  -0.650  0.663
O7    -0.174  -0.881  2.013
C8    -0.241  0.763   0.216
C9    -0.863  1.810   1.104
C10   -0.123  2.299   2.331
C11   -0.284  3.191   1.132
H12   1.672   -1.589  0.966
H13   -0.228  -2.699  0.270
H14   -1.283  -1.726  -1.803
H15   1.546   -2.877  -2.203
H16   0.178   -2.920  -3.416
H17   0.112   -0.394  -3.373
H18   1.486   -0.405  -2.168
H19   -1.664  -0.805  0.578
H20   -0.360  -0.081  2.510
H21   0.844   0.885   0.208
H22   -0.590  0.897   -0.809
H23   -1.940  1.752   1.202
H24   0.861   1.893   2.515
H25   -0.693  2.538   3.216
H26   0.592   3.369   0.525
H27   -0.959  4.028   1.215

Bonds of each atom but hydrogen, with their lengths:
O1: C2 1.417, H12 0.963
C2: O1 1.417, C3 1.505, C6 1.524, H13 1.096
C3: C2 1.505, C4 1.500, C5 1.502, H14 1.081
C4: C3 1.500, C5 1.505, H15 1.079, H16 1.079
C5: C3 1.502, C4 1.505, H17 1.079, H18 1.079
C6: C2 1.524, O7 1.429, C8 1.521, H19 1.097
O7: C6 1.429, H20 0.960
C8: C6 1.521, C9 1.507, H21 1.092, H22 1.091
C9: C8 1.507, C10 1.514, C11 1.498, H23 1.083
C10: C9 1.514, C11 1.503, H24 1.080, H25 1.079
C11: C9 1.498, C10 1.503, H26 1.081, H27 1.078

Angles: O1–C2–C3 109°, O1–C2–C6 110°, C3–C2–C6 113°, C2–C3–C4 120°, C2–C3–C5 121°, C4–C3–C5 60°, C3–C4–C5 60°, C3–C5–C4 60°, C2–C6–O7 105°, C2–C6–C8 114°, O7–C6–C8 111°, C6–C8–C9 112°, C8–C9–C10 120°, C8–C9–C11 119°, C10–C9–C11 60°, C9–C10–C11 60°, C9–C11–C10 61°